## Enthalpies of homolysis of CCc1csc(N(C)C)n1, computed (gas phase, 298.15 K, machine-learned potential, ±0.5 kcal/mol)

bond,radicals formed,enthalpy of homolysis (kcal/mol)
C-H,CCc1[c]sc(N(C)C)n1 + [H] (hydrogen atom),118.4
C-C,[CH2]C (ethyl radical) + CN(C)c1n[c]cs1,105.4
C-H,[CH2]Cc1csc(N(C)C)n1 + [H] (hydrogen atom),101.9
C-N,CCc1cs[c]n1 + C[N]C,99.2
C-H,[CH2]N(C)c1nc(CC)cs1 + [H] (hydrogen atom),91.2
C-H,C[CH]c1csc(N(C)C)n1 + [H] (hydrogen atom),87.3
C-C,[CH3] (methyl radical) + [CH2]c1csc(N(C)C)n1,77.3
C-N,CCc1csc([N]C)n1 + [CH3] (methyl radical),69.1